Computed conformers (gas phase, atoms numbered as in the SMILES, hydrogens last, ±0.4 kJ/mol)

O=C(Nc1ccccc1CCO)[C@H]1CC[C@H]2SCC[C@@H]2C1

conformer,shape,ΔE (kJ/mol)
1,O1-C2-N3-C4 4°; C2-N3-C4-C5 -40°; C8-C9-C10-C11 100°; C9-C10-C11-O12 176°; C10-C11-O12-H31 -140°; C2 on C13 axial; S17 on C16 equatorial; C19 on C20 equatorial,0.00
2,O1-C2-N3-C4 8°; C2-N3-C4-C5 116°; C8-C9-C10-C11 -60°; C9-C10-C11-O12 -50°; C10-C11-O12-H31 -34°; C2 on C13 axial; S17 on C16 equatorial; C19 on C20 equatorial; hydrogen bond O12-H···O1 1.86 Å,8.29
3,O1-C2-N3-C4 6°; C2-N3-C4-C5 111°; C8-C9-C10-C11 101°; C9-C10-C11-O12 178°; C10-C11-O12-H31 169°; C2 on C13 axial; S17 on C16 equatorial; C19 on C20 equatorial,14.54
4,O1-C2-N3-C4 0°; C2-N3-C4-C5 9°; C8-C9-C10-C11 -1°; C9-C10-C11-O12 -180°; C10-C11-O12-H31 180°; C2 on C13 axial; S17 on C16 equatorial; C19 on C20 equatorial,18.33
5,O1-C2-N3-C4 -1°; C2-N3-C4-C5 3°; C8-C9-C10-C11 -4°; C9-C10-C11-O12 66°; C10-C11-O12-H31 61°; C2 on C13 axial; S17 on C16 equatorial; C19 on C20 equatorial,22.51

O=C(Nc1ccccc1CCO)[C@H]1CC[C@@H]2SCC[C@H]2C1

conformer,shape,ΔE (kJ/mol)
1,O1-C2-N3-C4 4°; C2-N3-C4-C5 28°; C8-C9-C10-C11 97°; C9-C10-C11-O12 73°; C10-C11-O12-H31 -168°; C2 on C13 equatorial; S17 on C16 equatorial; C19 on C20 equatorial; hydrogen bond N3-H···O12 1.94 Å,0.00
2,O1-C2-N3-C4 -3°; C2-N3-C4-C5 -31°; C8-C9-C10-C11 -96°; C9-C10-C11-O12 -72°; C10-C11-O12-H31 170°; C2 on C13 equatorial; S17 on C16 equatorial; C19 on C20 equatorial; hydrogen bond N3-H···O12 1.95 Å,0.16
3,O1-C2-N3-C4 6°; C2-N3-C4-C5 22°; C8-C9-C10-C11 94°; C9-C10-C11-O12 61°; C10-C11-O12-H31 -86°; C2 on C13 equatorial; S17 on C16 equatorial; C19 on C20 equatorial; hydrogen bond N3-H···O12 2.07 Å,1.46
4,O1-C2-N3-C4 -4°; C2-N3-C4-C5 -27°; C8-C9-C10-C11 -96°; C9-C10-C11-O12 -73°; C10-C11-O12-H31 170°; C2 on C13 equatorial; S17 on C16 equatorial; C19 on C20 equatorial; hydrogen bond N3-H···O12 1.94 Å,3.62
5,O1-C2-N3-C4 4°; C2-N3-C4-C5 26°; C8-C9-C10-C11 101°; C9-C10-C11-O12 79°; C10-C11-O12-H31 99°; C2 on C13 equatorial; S17 on C16 equatorial; C19 on C20 equatorial; hydrogen bond N3-H···O12 1.94 Å,10.25

O=C(Nc1ccccc1CCO)c1nnc[nH]1

conformer,shape,ΔE (kJ/mol)
1,O1-C2-N3-C4 -4°; C2-N3-C4-C5 31°; C8-C9-C10-C11 103°; C9-C10-C11-O12 69°; C10-C11-O12-H27 82°; hydrogen bond N3-H···O12 1.83 Å,0.00
2,O1-C2-N3-C4 3°; C2-N3-C4-C5 -5°; C8-C9-C10-C11 101°; C9-C10-C11-O12 177°; C10-C11-O12-H27 -75°; hydrogen bond N3-H···N14 2.23 Å,11.64
3,O1-C2-N3-C4 -1°; C2-N3-C4-C5 -2°; C8-C9-C10-C11 -98°; C9-C10-C11-O12 67°; C10-C11-O12-H27 -172°; hydrogen bond N3-H···N14 2.26 Å,14.93
4,O1-C2-N3-C4 1°; C2-N3-C4-C5 2°; C8-C9-C10-C11 -97°; C9-C10-C11-O12 -179°; C10-C11-O12-H27 -65°; hydrogen bond N3-H···N14 2.28 Å,16.74

O=C(Nc1ccccc1CO)c1cnnc2ncncc12

conformer,shape,ΔE (kJ/mol)
1,O1-C2-N3-C4 -2°; C2-N3-C4-C5 -19°; C8-C9-C10-O11 -126°; C9-C10-O11-H29 62°; O1-C2-C12-C13 145°; hydrogen bond N3-H···O11 1.99 Å,0.00
2,O1-C2-N3-C4 -3°; C2-N3-C4-C5 -19°; C8-C9-C10-O11 -128°; C9-C10-O11-H29 178°; O1-C2-C12-C13 145°; hydrogen bond N3-H···O11 1.94 Å,3.23
3,O1-C2-N3-C4 -1°; C2-N3-C4-C5 -13°; C8-C9-C10-O11 -128°; C9-C10-O11-H29 62°; O1-C2-C12-C13 45°; hydrogen bond N3-H···O11 1.96 Å,7.32
4,O1-C2-N3-C4 -4°; C2-N3-C4-C5 -16°; C8-C9-C10-O11 -129°; C9-C10-O11-H29 176°; O1-C2-C12-C13 -40°; hydrogen bond N3-H···O11 1.93 Å,10.36
5,O1-C2-N3-C4 169°; C2-N3-C4-C5 -37°; C8-C9-C10-O11 -123°; C9-C10-O11-H29 64°; O1-C2-C12-C13 -51°; hydrogen bond N3-H···O11 2.13 Å,15.21